# Enthalpies of isomers of C12H14O2 (computed, gas phase, 298.15 K, ±0.01 eV)

| isomer | relative enthalpy (eV) |
| --- | --- |
| C[C@@H]1C[C@H](Cc2ccccc2)OC1=O | 0.027 |
| C[C@@H]1C[C@@H](Cc2ccccc2)OC1=O | 0.000 |